**Computed heats of reaction (gas phase, 298.15 K, ±1 kcal/mol)**

reaction	heat of reaction (kcal/mol)	ΔG (kcal/mol)
CC(=O)NC1CCC(=O)C(Cc2ccccc2)C1 + ClCl (chlorine) ⇌ CC(=O)NC1CCC(=O)C(Cc2cccc(Cl)c2)C1 + Cl (hydrogen chloride)	-29.5	-28.6
CC(=O)NC1CCC(=O)C(Cc2ccccc2)C1 + O (water) ⇌ CC(=O)O (acetic acid) + NC1CCC(=O)C(Cc2ccccc2)C1	5.1	4.0
CC(=O)NC1CCC(=O)C(Cc2ccccc2)C1 + CO (methanol) ⇌ COC1(O)CCC(NC(C)=O)CC1Cc1ccccc1	-10.3	3.5
CC(=O)NC1CCC(=O)C(Cc2ccccc2)C1 + C#N (hydrogen cyanide) ⇌ CC(=O)NC1CCC(O)(C#N)C(Cc2ccccc2)C1	-13.4	-1.7
CC(=O)NC1CCC(=O)C(Cc2ccccc2)C1 + O (water) ⇌ CC(=O)NC1CCC(O)(O)C(Cc2ccccc2)C1	-4.3	8.5
CC(=O)NC1CCC(=O)C(Cc2ccccc2)C1 + ClCl (chlorine) ⇌ O=C(CCl)NC1CCC(=O)C(Cc2ccccc2)C1 + Cl (hydrogen chloride)	-27.1	-25.6
CC(=O)NC1CCC(=O)C(Cc2ccccc2)C1 + O[N+](=O)[O-] (nitric acid) ⇌ CC(=O)NC1CCC(=O)C(Cc2ccccc2[N+](=O)[O-])C1 + O (water)	-28.7	-25.8
CC(=O)NC1CCC(=O)C(Cc2ccccc2)C1 + C (methane) ⇌ CC(=O)NC1CCC(=O)C(C)C1 + Cc1ccccc1 (toluene)	3.3	-0.1